**Computed electron affinities of radicals (isolated molecules, 298.15 K, ±1.9 kJ/mol)**

| radical | anion | electron affinity (kJ/mol) |
| --- | --- | --- |
| [O]B(O)C=CCF | [O-]B(O)C=CCF | 320 |
| [O]B(O)C=CC1CO1 | [O-]B(O)C=CC1CO1 | 324 |